# Geometry and vibrations of OCC[C@H](O)[C@H](O)c1ccc(F)cc1, C10H13FO3 (calculated, gas phase, Å, at the energy minimum)

27
C10H13FO3
O 1.905 0.391 3.348
C 1.153 1.209 2.445
C 1.108 0.520 1.099
C 0.405 -0.829 1.144
O 1.154 -1.794 1.871
C 0.215 -1.459 -0.239
O 1.476 -1.728 -0.816
C -0.589 -0.585 -1.161
C -1.959 -0.438 -0.944
C -2.725 0.398 -1.747
C -2.097 1.077 -2.775
F -2.830 1.886 -3.561
C -0.745 0.945 -3.028
C 0.009 0.108 -2.210
H 1.891 0.792 4.218
H 1.627 2.188 2.349
H 0.138 1.351 2.827
H 2.121 0.384 0.718
H 0.579 1.174 0.405
H -0.587 -0.703 1.598
H 1.545 -1.341 2.628
H -0.327 -2.398 -0.079
H 1.990 -2.144 -0.116
H -2.438 -0.989 -0.145
H -3.787 0.519 -1.593
H -0.299 1.485 -3.849
H 1.066 -0.019 -2.387

Frequencies (harmonic, cm-1): 38, 48, 54, 98, 159, 184, 193, 242, 275, 301, 328, 331, 392, 412, 423, 448, 491, 504, 535, 569, 586, 642, 697, 738, 794, 833, 839, 854, 879, 888, 958, 966, 986, 992, 1034, 1089, 1107, 1108, 1128, 1142, 1175, 1211, 1226, 1234, 1260, 1263, 1299, 1310, 1320, 1326, 1352, 1368, 1398, 1440, 1448, 1450, 1468, 1477, 1530, 1555, 1644, 1661, 2982, 3002, 3016, 3051, 3068, 3108, 3173, 3208, 3215, 3222, 3746, 3786, 3863
Zero-point energy: 581 kJ/mol
Entropy at 298.15 K (vibrations below 60 cm^-1 counted as 60): 480.7 J/(mol K)
Rotational constants (GHz): 1.341, 0.336, 0.309